Computed bond strengths (isolated molecules, 298.15 K, some bonds left out, ±2 kJ/mol):

**O=C(Nc1n[nH]c(CC(F)F)n1)OCCCO**

bond,radicals formed,bond dissociation enthalpy (kJ/mol)
C-F,O=C(Nc1n[nH]c(C[CH]F)n1)OCCCO + [F],513.3
C-N,[NH]C(=O)OCCCO + FC(F)Cc1n[c]n[nH]1,500.7
C-C,O=C(Nc1n[c][nH]n1)OCCCO + [CH2]C(F)F,482.2
O-H,[O]CCCOC(=O)Nc1n[nH]c(CC(F)F)n1 + [H],465.2
C-O,O=[C]Nc1n[nH]c(CC(F)F)n1 + [O]CCCO,435.8
C-H,O=C(Nc1n[nH]c(C[C](F)F)n1)OCCCO + [H],433.8
C-H,O=C(Nc1n[nH]c(CC(F)F)n1)OC[CH]CO + [H],422.7
C-O,[CH2]CCOC(=O)Nc1n[nH]c(CC(F)F)n1 + [OH],421.5
N-H,O=C([N]c1n[nH]c(CC(F)F)n1)OCCCO + [H],418.0
C-H,O=C(Nc1n[nH]c(CC(F)F)n1)O[CH]CCO + [H],411.3
N-H,O=C(NC1=N[N]C(CC(F)F)=N1)OCCCO + [H],407.2
C-C,[CH2]OC(=O)Nc1n[nH]c(CC(F)F)n1 + [CH2]CO,402.3
C-O,[O]C(=O)Nc1n[nH]c(CC(F)F)n1 + [CH2]CCO,399.6
C-H,O=C(Nc1n[nH]c([CH]C(F)F)n1)OCCCO + [H],398.2
C-H,O=C(Nc1n[nH]c(CC(F)F)n1)OCC[CH]O + [H],394.8
C-C,[CH2]COC(=O)Nc1n[nH]c(CC(F)F)n1 + [CH2]O,392.2
C-N,O=[C]OCCCO + [NH]c1n[nH]c(CC(F)F)n1,390.1
C-C,[CH2]c1nc(NC(=O)OCCCO)n[nH]1 + F[CH]F,359.4

**COc1ccccc1CN**

bond,radicals formed,bond dissociation enthalpy (kJ/mol)
C-H,COc1cc[c]cc1CN + [H],474.6
C-H,COc1c[c]ccc1CN + [H],471.1
C-H,COc1ccc[c]c1CN + [H],470.4
C-H,COc1[c]cccc1CN + [H],469.6
C-O,C[O] + NCc1[c]cccc1,428.6
N-H,COc1ccccc1C[NH] + [H],420.7
C-H,[CH2]Oc1ccccc1CN + [H],409.1
C-C,COc1[c]cccc1 + [CH2]N,401.3
C-H,COc1ccccc1[CH]N + [H],338.5
C-N,[CH2]c1ccccc1OC + [NH2],307.4
C-O,[CH3] + NCc1ccccc1[O],264.7

**FC(F)(F)c1ccc(CC=Cc2ccco2)cc1**

bond,radicals formed,bond dissociation enthalpy (kJ/mol)
C-C,[CH]=CCc1ccc(C(F)(F)F)cc1 + [c]1ccco1,533.8
C-H,FC(F)(F)c1ccc(CC=Cc2[c]cco2)cc1 + [H],502.6
C-H,FC(F)(F)c1ccc(CC=Cc2c[c]co2)cc1 + [H],502.0
C-H,FC(F)(F)c1ccc(CC=Cc2cc[c]o2)cc1 + [H],501.1
C-F,[F] + F[C](F)c1ccc(CC=Cc2ccco2)cc1,500.0
C-H,FC(F)(F)c1[c]cc(CC=Cc2ccco2)cc1 + [H],476.8
C-H,FC(F)(F)c1c[c]c(CC=Cc2ccco2)cc1 + [H],474.4
C-C,F[C](F)F + [c]1ccc(CC=Cc2ccco2)cc1,464.1
C-H,FC(F)(F)c1ccc(C[C]=Cc2ccco2)cc1 + [H],460.2
C-H,FC(F)(F)c1ccc(CC=[C]c2ccco2)cc1 + [H],439.6
C-C,[CH2]c1ccc(C(F)(F)F)cc1 + [CH]=Cc1ccco1,381.4
C-C,FC(F)(F)c1cc[c]cc1 + [CH2]C=Cc1ccco1,348.0
C-H,FC(F)(F)c1ccc([CH]C=Cc2ccco2)cc1 + [H],317.1

**CC(=O)C1(C#N)CCN1**

bond,radicals formed,bond dissociation enthalpy (kJ/mol)
C-H,CC(=O)C1(C#N)[CH]CN1 + [H],427.0
C-C,CC(=O)[C]1CCN1 + [C]#N,412.7
N-H,CC(=O)C1(C#N)CC[N]1 + [H],405.0
C-H,[CH2]C(=O)C1(C#N)CCN1 + [H],403.3
C-H,CC(=O)C1(C#N)C[CH]N1 + [H],401.8
C-C,[CH3] + N#CC1([C]=O)CCN1,366.8
C-C,C[C]=O + N#C[C]1CCN1,289.0

**O=C(OCCCO)c1cnsc1**

bond,radicals formed,bond dissociation enthalpy (kJ/mol)
C-H,O=C(OCCCO)c1[c]snc1 + [H],497.3
C-H,O=C(OCCCO)c1[c]nsc1 + [H],468.8
C-C,O=[C]OCCCO + [c]1cnsc1,467.3
O-H,[O]CCCOC(=O)c1cnsc1 + [H],450.4
C-O,O=[C]c1cnsc1 + [O]CCCO,432.1
C-H,O=C(O[CH]CCO)c1cnsc1 + [H],422.4
C-H,O=C(OC[CH]CO)c1cnsc1 + [H],418.7
C-H,O=C(OCC[CH]O)c1cnsc1 + [H],409.7
C-O,[CH2]CCOC(=O)c1cnsc1 + [OH],407.1
C-O,[O]C(=O)c1cnsc1 + [CH2]CCO,394.5
C-C,[CH2]COC(=O)c1cnsc1 + [CH2]O,378.7

**C=C(C)C(N)C(=O)NC**

bond,radicals formed,bond dissociation enthalpy (kJ/mol)
C-H,[CH]=C(C)C(N)C(=O)NC + [H],469.4
N-H,C=C(C)C(N)C(=O)[N]C + [H],455.7
N-H,C=C(C)C([NH])C(=O)NC + [H],422.6
C-N,C=C(C)C(N)[C]=O + C[NH],413.2
C-N,C=C(C)C(N)C([NH])=O + [CH3],406.3
C-H,[CH2]NC(=O)C(N)C(=C)C + [H],389.9
C-H,[CH2]C(=C)C(N)C(=O)NC + [H],374.0
C-C,C=[C]C + CNC(=O)[CH]N,344.9
C-H,C=C(C)[C](N)C(=O)NC + [H],321.2
C-N,C=C(C)[CH]C(=O)NC + [NH2],316.0
C-C,C=C(C)[CH]N + CN[C]=O,292.0

**C=C(CN)COC=CC#N**

bond,radicals formed,bond dissociation enthalpy (kJ/mol)
C-C,[CH]=COCC(=C)CN + [C]#N,566.9
C-H,[CH]=C(CN)COC=CC#N + [H],469.4
C-H,C=C(CN)CO[C]=CC#N + [H],458.8
C-H,C=C(CN)COC=[C]C#N + [H],452.1
C-O,C=C(CN)C[O] + [CH]=CC#N,439.4
N-H,C=C(C[NH])COC=CC#N + [H],421.6
C-C,C=[C]CN + [CH2]OC=CC#N,412.4
C-C,C=[C]COC=CC#N + [CH2]N,393.0
C-H,C=C([CH]OC=CC#N)CN + [H],357.9
C-H,C=C([CH]N)COC=CC#N + [H],330.3
C-N,[CH2]C(=C)COC=CC#N + [NH2],307.8
C-O,[CH2]C(=C)CN + N#CC=C[O],221.7

**CCC=CC(C)C**

bond,radicals formed,bond dissociation enthalpy (kJ/mol)
C-H,CCC=[C]C(C)C + [H],454.1
C-H,CC[C]=CC(C)C + [H],452.5
C-H,[CH2]C(C)C=CCC + [H],426.6
C-H,[CH2]CC=CC(C)C + [H],424.9
C-C,[CH2]C + [CH]=CC(C)C,418.9
C-C,[CH]=CCC + C[CH]C,416.5
C-H,C[CH]C=CC(C)C + [H],355.5
C-H,CCC=C[C](C)C + [H],348.3
C-C,[CH3] + [CH2]C=CC(C)C,314.1
C-C,C[CH]C=CCC + [CH3],312.7